Conformers of CCO[C@@]1(CN)NCC[C@@H]([C@@H](C)C[Si](C)(C)C)N1 (computed, isolated molecules, atoms numbered as in the SMILES, hydrogens last, ±0.004 eV)

conformer  shape                                                                                                                                                      relative energy (eV)
1          C1-C2-O3-C4 -170°; C2-O3-C4-C5 -180°; O3-C4-C5-N6 -61°; C4-C5-N6-H26 69°; C9-C10-C11-C12 69°                                                               0.000
2          C1-C2-O3-C4 -161°; C2-O3-C4-C5 -174°; O3-C4-C5-N6 61°; C4-C5-N6-H26 -59°; C9-C10-C11-C12 175°; O3 on C4 equatorial; C5 on C4 axial; C11 on C10 equatorial  0.010
3          C1-C2-O3-C4 109°; C2-O3-C4-C5 -177°; O3-C4-C5-N6 61°; C4-C5-N6-H26 -60°; C9-C10-C11-C12 170°; O3 on C4 equatorial; C5 on C4 axial; C11 on C10 equatorial   0.046
4          C1-C2-O3-C4 174°; C2-O3-C4-C5 170°; O3-C4-C5-N6 -66°; C4-C5-N6-H26 71°; C9-C10-C11-C12 -54°; O3 on C4 equatorial; C5 on C4 axial; C11 on C10 equatorial    0.099
5          C1-C2-O3-C4 -71°; C2-O3-C4-C5 -161°; O3-C4-C5-N6 -62°; C4-C5-N6-H26 68°; C9-C10-C11-C12 170°; O3 on C4 equatorial; C5 on C4 axial; C11 on C10 equatorial   0.111